**Bonds broken and formed (computed, isolated molecules, 298.15 K, bond dissociation enthalpies in kJ/mol, ±2 kJ/mol)**

Cc1ncccc1Cl + hydrogen chloride, Cl -> chloromethane, CCl + 3-chloropyridine, Clc1cccnc1
Broken: C-C in Cc1ncccc1Cl 425.6, Cl-H in hydrogen chloride, Cl 431.1
Formed: C-Cl in chloromethane, CCl 349.7, C-H in 3-chloropyridine, Clc1cccnc1 454.0
ΔH = 856.7 - 803.7 = 53.0 kJ/mol

oxiranylcyclohexane, C1CCC(C2CO2)CC1 + bromine, BrBr -> BrC1CCCCC1C1CO1 + hydrogen bromide, Br
Broken: C-H in oxiranylcyclohexane, C1CCC(C2CO2)CC1 416.4, Br-Br in bromine, BrBr 192.5
Formed: C-Br in BrC1CCCCC1C1CO1 301.8, H-Br in hydrogen bromide, Br 364.7
ΔH = 608.9 - 666.5 = -57.6 kJ/mol

CCN1CCC(F)CC1 + hydrogen peroxide, OO -> OCCN1CCC(F)CC1 + water, O
Broken: C-H in CCN1CCC(F)CC1 422.5, O-O in hydrogen peroxide, OO 209.5
Formed: C-O in OCCN1CCC(F)CC1 386.8, H-O in water, O 496.4
ΔH = 632.0 - 883.2 = -251.2 kJ/mol

CCn1nnnc1F + methane, C -> propane, CCC + Fc1nnn[nH]1
Broken: C-N in CCn1nnnc1F 396.1, C-H in methane, C 438.0
Formed: C-C in propane, CCC 372.4, N-H in Fc1nnn[nH]1 442.2
ΔH = 834.1 - 814.6 = 19.5 kJ/mol